# Conformers, computed (isolated molecules, atoms numbered as in the SMILES, hydrogens last, ±0.4 kJ/mol)

## O=C(O)c1cnccc1CO

conformer: shape, energy above the lowest (kJ/mol)
1: O1-C2-O3-H12 1°; O1-C2-C4-C5 -167°; C8-C9-C10-O11 109°; C9-C10-O11-H18 76°; hydrogen bond O11-H···O1 1.97 Å, 0.00
2: O1-C2-O3-H12 0°; O1-C2-C4-C5 -180°; C8-C9-C10-O11 0°; C9-C10-O11-H18 -179°, 5.30
3: O1-C2-O3-H12 1°; O1-C2-C4-C5 19°; C8-C9-C10-O11 100°; C9-C10-O11-H18 72°, 11.91
4: O1-C2-O3-H12 0°; O1-C2-C4-C5 -1°; C8-C9-C10-O11 1°; C9-C10-O11-H18 -179°, 13.31
5: O1-C2-O3-H12 0°; O1-C2-C4-C5 -12°; C8-C9-C10-O11 7°; C9-C10-O11-H18 76°, 14.10

## CS/C=C/[C@@H](O)[C@@H]1CO1

1: C1-S2-C3-C4 -151°; C3-C4-C5-O6 -6°; C4-C5-O6-H16 165°; C4-C5-C7-C8 -89°; hydrogen bond O6-H···O9 2.18 Å, 0.00
2: C1-S2-C3-C4 150°; C3-C4-C5-O6 133°; C4-C5-O6-H16 161°; C4-C5-C7-C8 -85°; hydrogen bond O6-H···O9 2.16 Å, 0.28
3: C1-S2-C3-C4 162°; C3-C4-C5-O6 0°; C4-C5-O6-H16 165°; C4-C5-C7-C8 -90°; hydrogen bond O6-H···O9 2.19 Å, 0.92
4: C1-S2-C3-C4 -157°; C3-C4-C5-O6 123°; C4-C5-O6-H16 162°; C4-C5-C7-C8 -86°; hydrogen bond O6-H···O9 2.17 Å, 1.95
5: C1-S2-C3-C4 -165°; C3-C4-C5-O6 123°; C4-C5-O6-H16 162°; C4-C5-C7-C8 -87°; hydrogen bond O6-H···O9 2.17 Å, 2.06

## CS/C=C/[C@@H](O)[C@H]1CO1

1: C1-S2-C3-C4 -155°; C3-C4-C5-O6 0°; C4-C5-O6-H16 80°; C4-C5-C7-C8 -157°; hydrogen bond O6-H···O9 2.18 Å, 0.00
2: C1-S2-C3-C4 -154°; C3-C4-C5-O6 -113°; C4-C5-O6-H16 62°; C4-C5-C7-C8 -147°, 0.11
3: C1-S2-C3-C4 151°; C3-C4-C5-O6 -1°; C4-C5-O6-H16 177°; C4-C5-C7-C8 101°, 0.63
4: C1-S2-C3-C4 152°; C3-C4-C5-O6 123°; C4-C5-O6-H16 78°; C4-C5-C7-C8 -153°; hydrogen bond O6-H···O9 2.21 Å, 0.91
5: C1-S2-C3-C4 -176°; C3-C4-C5-O6 -5°; C4-C5-O6-H16 176°; C4-C5-C7-C8 101°, 1.03